Computed effects of one substituent (isolated molecules, 298.15 K, ±0.6 kcal/mol):

Deprotonation enthalpy

substituent: molecule, product, deprotonation enthalpy (kcal/mol)
- acetamido: CC(=O)Nc1cccc(C(=O)CC2CC2)c1, CC(=O)Nc1cccc(C(=O)[CH-]C2CC2)c1, 355.0
- bromo: O=C(CC1CC1)c1cccc(Br)c1, O=C([CH-]C1CC1)c1cccc(Br)c1, 353.6
- trifluoromethyl: O=C(CC1CC1)c1cccc(C(F)(F)F)c1, O=C([CH-]C1CC1)c1cccc(C(F)(F)F)c1, 351.8
- acetoxy: CC(=O)Oc1cccc(C(=O)CC2CC2)c1, CC(=O)Oc1cccc(C(=O)[CH-]C2CC2)c1, 356.0
- fluoro: O=C(CC1CC1)c1cccc(F)c1, O=C([CH-]C1CC1)c1cccc(F)c1, 354.7
- nitro: O=C(CC1CC1)c1cccc([N+](=O)[O-])c1, O=C([CH-]C1CC1)c1cccc([N+](=O)[O-])c1, 348.3
- ethynyl: C#Cc1cccc(C(=O)CC2CC2)c1, C#Cc1cccc(C(=O)[CH-]C2CC2)c1, 355.2
- mercapto: O=C(CC1CC1)c1cccc(S)c1, O=C([CH-]C1CC1)c1cccc(S)c1, 355.1
- carbamoyl: NC(=O)c1cccc(C(=O)CC2CC2)c1, NC(=O)c1cccc(C(=O)[CH-]C2CC2)c1, 352.0
- phenyl: O=C(CC1CC1)c1cccc(-c2ccccc2)c1, O=C([CH-]C1CC1)c1cccc(-c2ccccc2)c1, 356.3
- methoxy: COc1cccc(C(=O)CC2CC2)c1, COc1cccc(C(=O)[CH-]C2CC2)c1, 357.9
- cyclopropyl: O=C(CC1CC1)c1cccc(C2CC2)c1, O=C([CH-]C1CC1)c1cccc(C2CC2)c1, 358.0
- carboxy: O=C(O)c1cccc(C(=O)CC2CC2)c1, O=C(O)c1cccc(C(=O)[CH-]C2CC2)c1, 353.4
- methoxycarbonyl: COC(=O)c1cccc(C(=O)CC2CC2)c1, COC(=O)c1cccc(C(=O)[CH-]C2CC2)c1, 354.5
- amino: Nc1cccc(C(=O)CC2CC2)c1, Nc1cccc(C(=O)[CH-]C2CC2)c1, 359.7
- methylthio: CSc1cccc(C(=O)CC2CC2)c1, CSc1cccc(C(=O)[CH-]C2CC2)c1, 356.1
- cyano: N#Cc1cccc(C(=O)CC2CC2)c1, N#Cc1cccc(C(=O)[CH-]C2CC2)c1, 348.8
- hydroxymethyl: O=C(CC1CC1)c1cccc(CO)c1, O=C([CH-]C1CC1)c1cccc(CO)c1, 355.4
- acetyl: CC(=O)c1cccc(C(=O)CC2CC2)c1, CC(=O)c1cccc(C(=O)[CH-]C2CC2)c1, 352.5
- tert-butyl: CC(C)(C)c1cccc(C(=O)CC2CC2)c1, CC(C)(C)c1cccc(C(=O)[CH-]C2CC2)c1, 358.4
- chloro: O=C(CC1CC1)c1cccc(Cl)c1, O=C([CH-]C1CC1)c1cccc(Cl)c1, 354.0
- aminomethyl: NCc1cccc(C(=O)CC2CC2)c1, NCc1cccc(C(=O)[CH-]C2CC2)c1, 357.0
- H: O=C(CC1CC1)c1ccccc1, O=C([CH-]C1CC1)c1ccccc1, 358.7
- vinyl: C=Cc1cccc(C(=O)CC2CC2)c1, C=Cc1cccc(C(=O)[CH-]C2CC2)c1, 357.0
- hydroxy: O=C(CC1CC1)c1cccc(O)c1, O=C([CH-]C1CC1)c1cccc(O)c1, 356.7
- methyl: Cc1cccc(C(=O)CC2CC2)c1, Cc1cccc(C(=O)[CH-]C2CC2)c1, 359.4
- formyl: O=Cc1cccc(C(=O)CC2CC2)c1, O=Cc1cccc(C(=O)[CH-]C2CC2)c1, 351.4
- isopropyl: CC(C)c1cccc(C(=O)CC2CC2)c1, CC(C)c1cccc(C(=O)[CH-]C2CC2)c1, 358.6
- dimethylamino: CN(C)c1cccc(C(=O)CC2CC2)c1, CN(C)c1cccc(C(=O)[CH-]C2CC2)c1, 359.8
- methylsulfonyl: CS(=O)(=O)c1cccc(C(=O)CC2CC2)c1, CS(=O)(=O)c1cccc(C(=O)[CH-]C2CC2)c1, 349.3
- ethyl: CCc1cccc(C(=O)CC2CC2)c1, CCc1cccc(C(=O)[CH-]C2CC2)c1, 359.0

Hydrogenation of the C=O bond with [H][H]

substituent: molecule, product, reaction enthalpy (kcal/mol)
- methyl: COC(=O)CCC(C)=O, COC(=O)CCC(C)O, -13.1
- trimethylsilyl: COC(=O)CCC(=O)[Si](C)(C)C, COC(=O)CCC(O)[Si](C)(C)C, -16.6
- oxiranyl: COC(=O)CCC(=O)C1CO1, COC(=O)CCC(O)C1CO1, -15.2
- isopropenyl: C=C(C)C(=O)CCC(=O)OC, C=C(C)C(O)CCC(=O)OC, -11.3
- H: COC(=O)CCC=O, COC(=O)CCCO, -16.9
- 4-nitrophenyl: COC(=O)CCC(=O)c1ccc([N+](=O)[O-])cc1, COC(=O)CCC(O)c1ccc([N+](=O)[O-])cc1, -14.0

Loss of hydrogen from the alcohol

substituent: molecule, product, reaction enthalpy (kcal/mol)
- cyclopropyl: O=C(OCC1CC1)C(O)Cc1ccccc1, O=C(Cc1ccccc1)C(=O)OCC1CC1 + [H][H], 23.2
- vinyl: C=CCOC(=O)C(O)Cc1ccccc1, C=CCOC(=O)C(=O)Cc1ccccc1 + [H][H], 23.0
- formyl: O=CCOC(=O)C(O)Cc1ccccc1, O=CCOC(=O)C(=O)Cc1ccccc1 + [H][H], 23.7
- methoxy: COCOC(=O)C(O)Cc1ccccc1, COCOC(=O)C(=O)Cc1ccccc1 + [H][H], 22.1
- isopropyl: CC(C)COC(=O)C(O)Cc1ccccc1, CC(C)COC(=O)C(=O)Cc1ccccc1 + [H][H], 22.2
- chloro: O=C(OCCl)C(O)Cc1ccccc1, O=C(Cc1ccccc1)C(=O)OCCl + [H][H], 22.8
- acetyl: CC(=O)COC(=O)C(O)Cc1ccccc1, CC(=O)COC(=O)C(=O)Cc1ccccc1 + [H][H], 23.1
- trifluoromethyl: O=C(OCC(F)(F)F)C(O)Cc1ccccc1, O=C(Cc1ccccc1)C(=O)OCC(F)(F)F + [H][H], 23.7
- bromo: O=C(OCBr)C(O)Cc1ccccc1, O=C(Cc1ccccc1)C(=O)OCBr + [H][H], 24.0
- methylthio: CSCOC(=O)C(O)Cc1ccccc1, CSCOC(=O)C(=O)Cc1ccccc1 + [H][H], 22.0
- carboxy: O=C(O)COC(=O)C(O)Cc1ccccc1, O=C(O)COC(=O)C(=O)Cc1ccccc1 + [H][H], 23.0
- fluoro: O=C(OCF)C(O)Cc1ccccc1, O=C(Cc1ccccc1)C(=O)OCF + [H][H], 23.0
- methyl: CCOC(=O)C(O)Cc1ccccc1, CCOC(=O)C(=O)Cc1ccccc1 + [H][H], 22.8
- tert-butyl: CC(C)(C)COC(=O)C(O)Cc1ccccc1, CC(C)(C)COC(=O)C(=O)Cc1ccccc1 + [H][H], 22.2
- cyano: N#CCOC(=O)C(O)Cc1ccccc1, N#CCOC(=O)C(=O)Cc1ccccc1 + [H][H], 23.0
- methylsulfonyl: CS(=O)(=O)COC(=O)C(O)Cc1ccccc1, CS(=O)(=O)COC(=O)C(=O)Cc1ccccc1 + [H][H], 21.5
- dimethylamino: CN(C)COC(=O)C(O)Cc1ccccc1, CN(C)COC(=O)C(=O)Cc1ccccc1 + [H][H], 21.7
- acetamido: CC(=O)NCOC(=O)C(O)Cc1ccccc1, CC(=O)NCOC(=O)C(=O)Cc1ccccc1 + [H][H], 23.5
- H: COC(=O)C(O)Cc1ccccc1, COC(=O)C(=O)Cc1ccccc1 + [H][H], 22.7
- acetoxy: CC(=O)OCOC(=O)C(O)Cc1ccccc1, CC(=O)OCOC(=O)C(=O)Cc1ccccc1 + [H][H], 22.8
- nitro: O=C(OC[N+](=O)[O-])C(O)Cc1ccccc1, O=C(Cc1ccccc1)C(=O)OC[N+](=O)[O-] + [H][H], 22.9
- mercapto: O=C(OCS)C(O)Cc1ccccc1, O=C(Cc1ccccc1)C(=O)OCS + [H][H], 22.1
- methoxycarbonyl: COC(=O)COC(=O)C(O)Cc1ccccc1, COC(=O)COC(=O)C(=O)Cc1ccccc1 + [H][H], 22.8
- ethyl: CCCOC(=O)C(O)Cc1ccccc1, CCCOC(=O)C(=O)Cc1ccccc1 + [H][H], 23.2
- aminomethyl: NCCOC(=O)C(O)Cc1ccccc1, NCCOC(=O)C(=O)Cc1ccccc1 + [H][H], 22.9
- amino: NCOC(=O)C(O)Cc1ccccc1, NCOC(=O)C(=O)Cc1ccccc1 + [H][H], 22.5
- carbamoyl: NC(=O)COC(=O)C(O)Cc1ccccc1, NC(=O)COC(=O)C(=O)Cc1ccccc1 + [H][H], 22.6
- ethynyl: C#CCOC(=O)C(O)Cc1ccccc1, C#CCOC(=O)C(=O)Cc1ccccc1 + [H][H], 22.9